Computed bond dissociation enthalpy by substituent (gas phase, 298.15 K, from a machine-learned potential, ±0.5 kcal/mol)

substituent: molecule, product, bond dissociation enthalpy (kcal/mol)
- trifluoromethyl: CC(=O)Nc1ccccc1C(F)(F)F, CC(=O)Nc1c[c]ccc1C(F)(F)F + [H], 110.3
- formyl: CC(=O)Nc1ccccc1C=O, CC(=O)Nc1c[c]ccc1C=O + [H], 112.5
- acetyl: CC(=O)Nc1ccccc1C(C)=O, CC(=O)Nc1c[c]ccc1C(C)=O + [H], 112.5
- carboxy: CC(=O)Nc1ccccc1C(=O)O, CC(=O)Nc1c[c]ccc1C(=O)O + [H], 112.5
- methoxycarbonyl: COC(=O)c1ccccc1NC(C)=O, COC(=O)c1cc[c]cc1NC(C)=O + [H], 112.5
- H: acetamidobenzene (CC(=O)Nc1ccccc1), CC(=O)Nc1c[c]ccc1 + [H], 112.6
- aminomethyl: CC(=O)Nc1ccccc1CN, CC(=O)Nc1c[c]ccc1CN + [H], 112.6
- carbamoyl: CC(=O)Nc1ccccc1C(N)=O, CC(=O)Nc1c[c]ccc1C(N)=O + [H], 112.6
- methylthio: CSc1ccccc1NC(C)=O, CSc1cc[c]cc1NC(C)=O + [H], 112.6
- hydroxymethyl: CC(=O)Nc1ccccc1CO, CC(=O)Nc1c[c]ccc1CO + [H], 112.6
- phenyl: CC(=O)Nc1ccccc1-c1ccccc1, CC(=O)Nc1c[c]ccc1-c1ccccc1 + [H], 112.6
- cyclopropyl: CC(=O)Nc1ccccc1C1CC1, CC(=O)Nc1c[c]ccc1C1CC1 + [H], 112.7
- ethynyl: C#Cc1ccccc1NC(C)=O, C#Cc1cc[c]cc1NC(C)=O + [H], 112.7
- mercapto: CC(=O)Nc1ccccc1S, CC(=O)Nc1c[c]ccc1S + [H], 112.7
- vinyl: C=Cc1ccccc1NC(C)=O, C=Cc1cc[c]cc1NC(C)=O + [H], 112.7
- ethyl: CCc1ccccc1NC(C)=O, CCc1cc[c]cc1NC(C)=O + [H], 112.7
- benzyl: CC(=O)Nc1ccccc1Cc1ccccc1, CC(=O)Nc1c[c]ccc1Cc1ccccc1 + [H], 112.7
- methyl: CC(=O)Nc1ccccc1C, CC(=O)Nc1c[c]ccc1C + [H], 112.8
- methylsulfonyl: CC(=O)Nc1ccccc1S(C)(=O)=O, CC(=O)Nc1c[c]ccc1S(C)(=O)=O + [H], 112.8
- isopropyl: CC(=O)Nc1ccccc1C(C)C, CC(=O)Nc1c[c]ccc1C(C)C + [H], 112.8
- cyano: CC(=O)Nc1ccccc1C#N, CC(=O)Nc1c[c]ccc1C#N + [H], 112.8
- dimethylamino: CC(=O)Nc1ccccc1N(C)C, CC(=O)Nc1c[c]ccc1N(C)C + [H], 112.9
- tert-butyl: CC(=O)Nc1ccccc1C(C)(C)C, CC(=O)Nc1c[c]ccc1C(C)(C)C + [H], 113.0
- nitro: CC(=O)Nc1ccccc1[N+](=O)[O-], CC(=O)Nc1c[c]ccc1[N+](=O)[O-] + [H], 113.0
- acetoxy: CC(=O)Nc1ccccc1OC(C)=O, CC(=O)Nc1c[c]ccc1OC(C)=O + [H], 113.1
- bromo: CC(=O)Nc1ccccc1Br, CC(=O)Nc1c[c]ccc1Br + [H], 113.1
- chloro: CC(=O)Nc1ccccc1Cl, CC(=O)Nc1c[c]ccc1Cl + [H], 113.2
- acetamido: CC(=O)Nc1ccccc1NC(C)=O, CC(=O)Nc1c[c]ccc1NC(C)=O + [H], 113.2
- fluoro: CC(=O)Nc1ccccc1F, CC(=O)Nc1c[c]ccc1F + [H], 113.4
- methoxy: COc1ccccc1NC(C)=O, COc1cc[c]cc1NC(C)=O + [H], 113.4
- amino: CC(=O)Nc1ccccc1N, CC(=O)Nc1c[c]ccc1N + [H], 113.8
- hydroxy: CC(=O)Nc1ccccc1O, CC(=O)Nc1c[c]ccc1O + [H], 113.9